## Tautomers, calculated (isolated molecules, 298.15 K, ±0.02 eV)

| tautomer A | tautomer B | ΔH (A to B) (eV) | ΔG (A to B) (eV) |
| --- | --- | --- | --- |
| CC=C1C=CN=C([Si](C)(C)C)N1 | CCc1ccnc([Si](C)(C)C)n1 | -0.665 | -0.656 |
| CC=C1C=CNC([Si](C)(C)C)=N1 | CCc1ccnc([Si](C)(C)C)n1 | -0.721 | -0.697 |